Heats of reaction, computed (isolated molecules, 298.15 K, ±0.05 eV):

reaction: ΔH (eV)
C#CNCc1cc(O)ccc1C(OC(F)F)OC(F)(F)F + chlorine, ClCl ⇌ C#CNC(Cl)c1cc(O)ccc1C(OC(F)F)OC(F)(F)F + hydrogen chloride, Cl: -1.268
C#CNCc1cc(O)ccc1C(OC(F)F)OC(F)(F)F + chlorine, ClCl ⇌ C#CNCc1c(C(OC(F)F)OC(F)(F)F)ccc(O)c1Cl + hydrogen chloride, Cl: -1.275
C#CNCc1cc(O)ccc1C(OC(F)F)OC(F)(F)F + nitric acid, O[N+](=O)[O-] ⇌ C#CNCc1c(C(OC(F)F)OC(F)(F)F)ccc(O)c1[N+](=O)[O-] + water, O: -1.208
C#CNCc1cc(O)ccc1C(OC(F)F)OC(F)(F)F + nitric acid, O[N+](=O)[O-] ⇌ C#CNCc1cc(O)c([N+](=O)[O-])cc1C(OC(F)F)OC(F)(F)F + water, O: -1.358
C#CNCc1cc(O)ccc1C(OC(F)F)OC(F)(F)F + methane, C ⇌ C#CNC + Cc1cc(O)ccc1C(OC(F)F)OC(F)(F)F: 0.180
C#CNCc1cc(O)ccc1C(OC(F)F)OC(F)(F)F + chlorine, ClCl ⇌ C#CNCc1cc(O)ccc1C(OC(F)(F)F)OC(F)(F)Cl + hydrogen chloride, Cl: -1.123
C#CNCc1cc(O)ccc1C(OC(F)F)OC(F)(F)F + hydrogen, [H][H] ⇌ C=CNCc1cc(O)ccc1C(OC(F)F)OC(F)(F)F: -2.053
C#CNCc1cc(O)ccc1C(OC(F)F)OC(F)(F)F + methane, C ⇌ C#CNCc1cc(O)ccc1C + FC(F)OCOC(F)(F)F: 0.224